## Calculated enthalpies of homolysis (gas phase, 298.15 K, from a machine-learned potential, ±2 kJ/mol)

### C1CCC2CCNCCC2NC1

bond: radicals formed | enthalpy of homolysis (kJ/mol)
- C-H: [CH]1CCC2CCNCCC2NC1 + hydrogen atom ([H]) | 416
- C-H: [CH]1CCNC2CCNCCC2C1 + hydrogen atom ([H]) | 407
- C-H: [CH]1CCCNC2CCNCCC12 + hydrogen atom ([H]) | 409
- C-H: C1CC[C]2CCNCCC2NC1 + hydrogen atom ([H]) | 385
- C-H: [CH]1CNCCC2NCCCCC12 + hydrogen atom ([H]) | 409
- C-H: [CH]1CC2CCCCNC2CCN1 + hydrogen atom ([H]) | 386
- N-H: C1CCC2CC[N]CCC2NC1 + hydrogen atom ([H]) | 396
- C-H: [CH]1CC2NCCCCC2CCN1 + hydrogen atom ([H]) | 381
- C-H: [CH]1CNCCC2CCCCNC12 + hydrogen atom ([H]) | 416
- C-H: C1CCC2CCNCC[C]2NC1 + hydrogen atom ([H]) | 369
- N-H: C1CCC2CCNCCC2[N]C1 + hydrogen atom ([H]) | 392
- C-H: [CH]1CCCC2CCNCCC2N1 + hydrogen atom ([H]) | 389

### CC(=O)C1CCN(C=O)C(=O)C1

- C-C: methyl radical ([CH3]) + O=[C]C1CCN(C=O)C(=O)C1 | 357
- C-C: acetyl radical (C[C]=O) + O=CN1CC[CH]CC1=O | 337
- C-N: CC(=O)C1CC[N]C(=O)C1 + formyl radical ([CH]=O) | 415
- C-H: [CH2]C(=O)C1CCN(C=O)C(=O)C1 + hydrogen atom ([H]) | 402
- C-H: CC(=O)[C]1CCN(C=O)C(=O)C1 + hydrogen atom ([H]) | 375
- C-H: CC(=O)C1[CH]CN(C=O)C(=O)C1 + hydrogen atom ([H]) | 419
- C-H: CC(=O)C1C[CH]N(C=O)C(=O)C1 + hydrogen atom ([H]) | 391
- C-H: CC(=O)C1CCN([C]=O)C(=O)C1 + hydrogen atom ([H]) | 407
- C-H: CC(=O)C1[CH]C(=O)N(C=O)CC1 + hydrogen atom ([H]) | 390

### CS(=O)(=O)CSCN

- C-S: methyl radical ([CH3]) + NCSC[S](=O)=O | 304
- C-S: C[S](=O)=O + [CH2]SCN | 274
- C-S: [CH2]S(C)(=O)=O + NC[S] | 327
- C-S: CS(=O)(=O)C[S] + [CH2]N | 301
- C-N: [CH2]SCS(C)(=O)=O + amino radical ([NH2]) | 347
- C-H: [CH2]S(=O)(=O)CSCN + hydrogen atom ([H]) | 438
- C-H: CS(=O)(=O)[CH]SCN + hydrogen atom ([H]) | 390
- C-H: CS(=O)(=O)CS[CH]N + hydrogen atom ([H]) | 379
- N-H: CS(=O)(=O)CSC[NH] + hydrogen atom ([H]) | 429

### O=C1NC(c2ccc(C(F)(F)F)cc2)C1Br

- C-C: O=C1N[CH]C1Br + FC(F)(F)c1cc[c]cc1 | 427
- C-C: O=C1NC(c2cc[c]cc2)C1Br + F[C](F)F | 461
- C-F: O=C1NC(c2ccc([C](F)F)cc2)C1Br + fluorine atom ([F]) | 496
- C-Br: O=C1[CH]C(c2ccc(C(F)(F)F)cc2)N1 + bromine atom ([Br]) | 288
- N-H: O=C1[N]C(c2ccc(C(F)(F)F)cc2)C1Br + hydrogen atom ([H]) | 458
- C-H: O=C1N[C](c2ccc(C(F)(F)F)cc2)C1Br + hydrogen atom ([H]) | 358
- C-H: O=C1NC(c2[c]cc(C(F)(F)F)cc2)C1Br + hydrogen atom ([H]) | 477
- C-H: O=C1NC(c2c[c]c(C(F)(F)F)cc2)C1Br + hydrogen atom ([H]) | 478
- C-H: O=C1NC(c2ccc(C(F)(F)F)cc2)[C]1Br + hydrogen atom ([H]) | 406

### Cc1cnccc1Cl

- C-C: methyl radical ([CH3]) + Clc1[c]cncc1 | 447
- C-Cl: Cc1[c]ccnc1 + chlorine atom ([Cl]) | 405
- C-H: [CH2]c1cnccc1Cl + hydrogen atom ([H]) | 379
- C-H: Cc1[c]nccc1Cl + hydrogen atom ([H]) | 449
- C-H: Cc1cn[c]cc1Cl + hydrogen atom ([H]) | 451
- C-H: Cc1cnc[c]c1Cl + hydrogen atom ([H]) | 480

### C#CCC1(Cl)CSSC1Cl

- C-C: [C]#C + [CH2]C1(Cl)CSSC1Cl | 521
- C-C: C#C[CH2] + Cl[C]1CSSC1Cl | 301
- C-Cl: C#CC[C]1CSSC1Cl + chlorine atom ([Cl]) | 323
- C-Cl: C#CCC1(Cl)[CH]SSC1 + chlorine atom ([Cl]) | 293
- C-H: [C]#CCC1(Cl)CSSC1Cl + hydrogen atom ([H]) | 560
- C-H: C#C[CH]C1(Cl)CSSC1Cl + hydrogen atom ([H]) | 377
- C-H: C#CCC1(Cl)[CH]SSC1Cl + hydrogen atom ([H]) | 373
- C-H: C#CCC1(Cl)CSS[C]1Cl + hydrogen atom ([H]) | 367